Distorted molecules: computed positions (Å) and forces (kcal/mol/Å, ±0.2); atoms in the order of the SMILES, hydrogens last

## C=C[C@@H](S/C=C\C=O)C(C)(C)C

Energy above the relaxed shape: 190.0 kcal/mol

atom	x (Å)	y (Å)	z (Å)	Fx (kcal/mol/Å)	Fy (kcal/mol/Å)	Fz (kcal/mol/Å)
C1	2.299	-0.756	-1.559	53.6	-72.9	-62.7
C2	1.003	-0.849	-1.588	-111.9	80.8	125.1
C3	0.393	-0.245	-0.257	35.8	-38.8	83.6
S4	-0.559	1.280	-0.416	-16.6	-2.0	-4.0
C5	0.647	2.391	-0.861	121.5	-315.9	7.5
C6	0.788	3.583	-0.922	-119.2	172.4	22.4
C7	-0.414	4.329	-0.624	-2.0	198.0	-20.2
O8	-0.380	5.664	-0.827	-4.4	-132.4	19.4
C9	-0.606	-1.230	0.515	7.7	-29.1	124.0
C10	-0.997	-0.702	2.108	-198.7	1.0	-143.4
C11	-0.041	-2.710	0.869	138.9	123.2	9.1
C12	-1.855	-1.536	-0.164	-87.6	31.8	47.7
H13	3.078	-0.657	-0.757	-35.2	7.9	-15.9
H14	2.543	-1.374	-2.430	41.6	15.8	-5.4
H15	0.007	-0.915	-2.079	44.7	-20.6	-38.0
H16	1.306	-0.120	0.589	-52.0	1.6	-52.5
H17	1.844	1.686	-0.974	-83.1	45.9	0.4
H18	1.592	4.090	-1.123	97.0	60.4	-26.6
H19	-1.378	4.047	-0.175	14.2	-22.2	-6.2
H20	-1.752	0.306	1.961	53.8	-58.4	13.5
H21	-1.749	-1.465	2.591	41.8	26.7	-22.1
H22	-0.226	-0.502	2.633	120.6	31.3	84.8
H23	-0.522	-3.316	1.581	-25.8	-19.1	-1.0
H24	0.506	-2.995	-0.027	-15.6	-31.8	0.3
H25	1.022	-2.351	1.541	-60.2	-27.0	-34.6
H26	-2.402	-0.553	-0.395	4.4	-39.2	3.2
H27	-1.512	-1.982	-1.004	1.1	-36.7	-75.7
H28	-2.540	-2.329	0.442	35.8	49.3	-32.7

Bond to hydrogen, length, relaxed length, force on H away from its neighbour:
C1–H13 1.122 1.083 -35.1
C1–H14 1.095 1.079 4.6
C2–H15 1.112 1.084 -22.0
C3–H16 1.251 1.092 -73.3
C5–H17 1.394 1.083 -94.6
C6–H18 0.972 1.082 117.3
C7–H19 1.100 1.104 -9.3
C10–H20 1.268 1.089 -80.0
C10–H21 1.175 1.090 -53.2
C10–H22 0.954 1.091 150.7
C11–H23 1.051 1.090 22.1
C11–H24 1.088 1.089 0.2
C11–H25 1.308 1.091 -74.1
C12–H26 1.148 1.090 -36.3
C12–H27 1.011 1.090 79.5
C12–H28 1.210 1.090 -68.9

## CC#C[C@@H](C=O)CC1CC1

Energy above the relaxed shape: 91.3 kcal/mol

atom	x (Å)	y (Å)	z (Å)	Fx (kcal/mol/Å)	Fy (kcal/mol/Å)	Fz (kcal/mol/Å)
C1	0.447	-3.342	-1.802	153.3	-106.3	4.9
C2	0.001	-2.423	-1.007	-150.3	310.3	205.9
C3	-0.473	-1.342	-0.386	49.0	-128.2	-63.8
C4	-1.113	-0.250	0.480	41.7	-13.4	-27.3
C5	-2.068	-0.818	1.512	-10.9	-163.3	-390.8
O6	-2.122	-0.419	2.496	-27.6	143.4	391.0
C7	-0.069	0.668	1.127	56.4	-49.1	-9.3
C8	0.815	1.303	0.074	-34.8	3.1	33.3
C9	0.312	2.587	-0.471	-47.5	13.1	-51.6
C10	1.403	2.604	0.388	169.2	27.4	61.4
H11	-0.209	-3.668	-2.445	-71.1	-29.0	-99.2
H12	1.456	-3.015	-2.134	-14.8	-17.5	-14.1
H13	0.575	-4.245	-1.168	12.7	1.4	-7.7
H14	-1.600	0.444	-0.191	-21.1	-4.2	-9.6
H15	-2.800	-1.659	1.081	25.1	21.4	12.8
H16	0.598	0.053	1.770	-8.4	1.9	-6.3
H17	-0.417	1.398	1.802	-25.9	21.5	10.7
H18	1.352	0.669	-0.544	18.0	-25.4	-24.6
H19	-0.601	2.933	-0.032	-11.5	5.2	-9.0
H20	0.578	2.857	-1.466	-14.5	1.5	-16.7
H21	1.357	2.990	1.408	-6.4	-3.9	-6.5
H22	2.580	2.796	0.000	-80.5	-10.1	16.5

Bond to hydrogen, length, relaxed length, force on H away from its neighbour:
C1–H11 0.975 1.089 123.0
C1–H12 1.111 1.089 -14.4
C1–H13 1.111 1.088 -4.1
C4–H14 1.081 1.099 12.8
C5–H15 1.195 1.105 -35.0
C7–H16 1.112 1.091 -9.7
C7–H17 1.053 1.092 30.3
C8–H18 1.035 1.081 39.6
C9–H19 1.071 1.081 7.8
C9–H20 1.065 1.078 12.4
C10–H21 1.092 1.081 -7.2
C10–H22 1.254 1.079 -82.2

## CCCOCOCC1CCC1

Energy above the relaxed shape: 12.0 kcal/mol

atom	x (Å)	y (Å)	z (Å)	Fx (kcal/mol/Å)	Fy (kcal/mol/Å)	Fz (kcal/mol/Å)
C1	2.681	-2.328	0.447	-0.7	-3.9	-3.4
C2	3.070	-1.958	-0.977	-4.2	-60.2	-43.7
C3	2.192	-0.872	-1.553	-1.0	-6.0	-3.4
O4	0.869	-1.381	-1.662	-0.4	0.9	0.1
C5	-0.046	-0.423	-2.100	0.3	-0.2	-0.3
O6	-0.270	0.597	-1.174	0.0	0.6	0.2
C7	-0.876	0.130	0.022	-0.4	-0.6	0.0
C8	-1.242	1.315	0.867	-0.2	0.3	0.3
C9	-2.050	1.050	2.157	0.6	0.6	0.2
C10	-2.846	2.343	1.867	0.3	-0.8	-0.4
C11	-2.387	2.239	0.396	0.1	0.2	-0.1
H12	3.323	-3.114	0.840	0.0	0.0	0.0
H13	2.767	-1.463	1.107	0.3	0.9	-0.8
H14	1.651	-2.678	0.483	0.2	0.0	0.2
H15	4.105	-1.609	-1.005	-0.5	-3.8	-2.6
H16	2.998	-3.010	-1.754	5.3	72.1	52.6
H17	2.196	0.010	-0.905	0.6	-0.4	1.0
H18	2.542	-0.567	-2.545	0.2	0.2	0.0
H19	-0.970	-0.971	-2.300	-0.1	-0.2	0.0
H20	0.313	0.076	-3.004	0.0	0.0	0.0
H21	-0.191	-0.534	0.559	0.0	-0.1	-0.1
H22	-1.776	-0.449	-0.227	0.3	0.4	0.1
H23	-0.348	1.901	1.088	-0.3	-0.1	-0.1
H24	-1.506	0.979	3.096	-0.1	0.0	-0.2
H25	-2.679	0.167	2.044	-0.2	-0.1	-0.1
H26	-2.394	3.201	2.362	0.1	0.3	0.1
H27	-3.913	2.338	2.071	-0.3	0.1	0.1
H28	-2.121	3.153	-0.129	-0.1	-0.2	0.1
H29	-3.104	1.678	-0.206	0.1	0.1	0.1

Bond to hydrogen, length, relaxed length, force on H away from its neighbour:
C1–H12 1.088 1.088 0.0
C1–H13 1.091 1.091 0.3
C1–H14 1.088 1.088 -0.2
C2–H15 1.093 1.093 -1.6
C2–H16 1.310 1.091 -89.4
C3–H17 1.094 1.094 0.3
C3–H18 1.095 1.095 0.1
C5–H19 1.093 1.093 0.2
C5–H20 1.093 1.093 0.0
C7–H21 1.095 1.095 0.0
C7–H22 1.099 1.099 -0.5
C8–H23 1.092 1.092 -0.3
C9–H24 1.088 1.088 -0.2
C9–H25 1.090 1.090 0.2
C10–H26 1.089 1.089 0.3
C10–H27 1.086 1.086 0.3
C11–H28 1.087 1.087 -0.2
C11–H29 1.091 1.091 -0.2

## N#C/C(CO)=N/O

Energy above the relaxed shape: 64.9 kcal/mol

atom	x (Å)	y (Å)	z (Å)	Fx (kcal/mol/Å)	Fy (kcal/mol/Å)	Fz (kcal/mol/Å)
N1	1.769	2.690	0.710	-52.4	-35.5	-39.1
C2	0.991	1.958	0.179	34.0	-35.9	50.2
C3	0.273	0.515	-0.125	72.9	156.9	377.3
C4	-0.386	-0.253	0.925	37.0	-28.8	76.6
O5	0.273	-1.519	0.899	-67.1	-60.7	-83.3
N6	0.057	0.454	-1.212	-59.9	-44.7	-428.0
O7	-0.646	-0.697	-1.583	-11.7	-14.1	23.1
H8	-0.179	-0.041	1.994	0.2	28.5	-20.6
H9	-1.464	-0.211	0.843	-5.3	-10.5	-12.7
H10	-0.194	-1.996	0.056	46.7	31.5	67.8
H11	-0.707	-0.728	-2.531	5.7	13.2	-11.3

Bond to hydrogen, length, relaxed length, force on H away from its neighbour:
C4–H8 1.109 1.086 -14.4
C4–H9 1.082 1.093 5.8
O5–H10 1.075 0.961 -87.4
O7–H11 0.950 0.961 10.5

## NC(=S)CC(F)F

Energy above the relaxed shape: 6.0 kcal/mol

atom	x (Å)	y (Å)	z (Å)	Fx (kcal/mol/Å)	Fy (kcal/mol/Å)	Fz (kcal/mol/Å)
N1	-0.222	1.715	-0.378	0.2	-0.8	0.2
C2	0.538	0.667	-0.734	-2.3	0.4	-2.3
S3	1.248	0.526	-2.208	0.0	-0.2	0.7
C4	0.678	-0.396	0.329	1.1	-8.5	8.0
C5	-0.570	-1.236	0.446	2.3	-31.0	38.4
F6	-0.339	-2.340	1.418	-11.8	58.1	-51.1
F7	-1.595	-0.480	0.943	9.1	-11.6	0.2
H8	-0.766	1.691	0.466	0.0	0.4	0.5
H9	-0.420	2.418	-1.068	0.2	0.3	-0.1
H10	1.503	-1.049	0.064	-0.1	0.2	0.2
H11	0.869	0.049	1.308	0.2	-0.1	-0.6
H12	-0.902	-1.666	-0.497	1.2	-7.2	5.9

Bond to hydrogen, length, relaxed length, force on H away from its neighbour:
N1–H8 1.004 1.004 0.4
N1–H9 1.005 1.005 0.2
C4–H10 1.085 1.085 -0.2
C4–H11 1.092 1.092 -0.5
C5–H12 1.088 1.088 -2.6

## C#CC[C@@H](C)OC(=O)Cc1ccc(Cl)cc1

Energy above the relaxed shape: 47.7 kcal/mol

atom	x (Å)	y (Å)	z (Å)	Fx (kcal/mol/Å)	Fy (kcal/mol/Å)	Fz (kcal/mol/Å)
C1	-1.218	-0.729	-2.010	213.4	35.5	-1.2
C2	0.039	-0.503	-2.043	-107.8	-20.0	11.6
C3	1.535	-0.325	-1.942	-45.2	-35.9	-51.7
C4	1.948	0.973	-1.448	3.4	26.2	100.2
C5	1.480	2.205	-2.115	-37.2	-18.1	-11.4
O6	1.296	1.102	0.008	-19.2	52.7	-76.9
C7	1.689	0.366	0.950	116.1	-106.2	-9.2
O8	2.681	-0.455	0.780	-73.6	57.4	27.3
C9	0.873	0.464	2.177	-33.7	-25.0	-24.7
C10	-0.488	-0.211	1.847	34.4	24.6	7.3
C11	-0.581	-1.600	1.705	68.2	4.1	27.7
C12	-1.710	-2.213	1.331	-69.8	23.6	-9.7
C13	-2.909	-1.472	1.085	101.1	27.6	16.3
Cl14	-4.298	-2.179	0.549	-37.1	-17.1	-11.2
C15	-2.708	-0.108	1.181	-114.4	65.1	-13.5
C16	-1.571	0.588	1.583	-7.5	-43.2	-10.6
H17	-2.201	-0.838	-2.072	-80.3	-10.3	-4.1
H18	1.891	-0.381	-2.982	2.6	-2.7	3.0
H19	1.939	-1.188	-1.430	5.8	4.9	9.1
H20	3.001	1.015	-1.194	3.8	-5.7	-6.4
H21	0.385	2.202	-2.173	4.3	-2.8	-0.7
H22	1.742	3.100	-1.606	15.5	13.3	6.6
H23	1.841	2.141	-3.120	8.3	11.2	-15.6
H24	0.747	1.508	2.386	-3.9	9.0	14.0
H25	1.345	-0.128	2.909	16.4	-3.6	27.3
H26	0.332	-2.207	1.965	-24.5	15.0	-11.2
H27	-1.812	-3.227	1.243	5.6	-57.1	-3.3
H28	-3.704	0.550	0.972	56.3	-34.0	8.8
H29	-1.537	1.651	1.599	-1.1	11.5	2.2

Bond to hydrogen, length, relaxed length, force on H away from its neighbour:
C1–H17 0.991 1.062 81.0
C3–H18 1.101 1.092 -1.9
C3–H19 1.082 1.089 2.6
C4–H20 1.084 1.090 2.0
C5–H21 1.097 1.088 -4.2
C5–H22 1.062 1.088 18.2
C5–H23 1.070 1.088 16.8
C9–H24 1.072 1.089 12.0
C9–H25 1.053 1.087 28.3
C11–H26 1.127 1.082 -30.5
C12–H27 1.023 1.081 56.3
C15–H28 1.212 1.080 -66.2
C16–H29 1.064 1.082 11.5

## C#CC/C=C/c1cccc(C2CC2)c1

Energy above the relaxed shape: 12.5 kcal/mol

atom	x (Å)	y (Å)	z (Å)	Fx (kcal/mol/Å)	Fy (kcal/mol/Å)	Fz (kcal/mol/Å)
C1	5.037	0.227	-1.539	0.2	0.1	-0.8
C2	4.751	0.117	-0.374	-0.2	-0.2	1.2
C3	4.392	-0.016	1.036	-0.4	0.1	-0.6
C4	2.912	-0.005	1.309	-0.1	0.1	0.1
C5	1.961	0.107	0.379	0.5	0.0	-1.3
C6	0.513	0.120	0.621	-8.6	-2.9	-19.7
C7	-0.047	0.294	1.890	-14.5	0.9	11.5
C8	-1.426	0.285	2.049	22.1	1.4	4.5
C9	-2.266	0.108	0.956	-52.6	2.4	27.5
C10	-1.871	-0.060	-0.308	166.2	0.9	-21.6
C11	-2.589	-0.243	-1.519	-39.5	-3.8	-20.7
C12	-3.908	0.480	-1.634	-6.5	-1.9	-5.6
C13	-3.890	-1.002	-1.422	-6.1	0.2	-6.0
C14	-0.346	-0.046	-0.467	-58.4	0.9	16.5
H15	5.298	0.324	-2.563	0.0	0.0	0.1
H16	4.866	0.792	1.598	0.1	0.1	0.0
H17	4.822	-0.942	1.425	0.1	-0.1	0.0
H18	2.647	-0.106	2.355	-0.2	0.1	0.5
H19	2.266	0.180	-0.659	-0.1	-0.1	0.2
H20	0.588	0.451	2.750	-0.3	0.0	0.1
H21	-1.852	0.424	3.033	-0.4	-0.2	-1.2
H22	-3.338	0.107	1.105	-3.4	1.3	9.8
H23	-2.040	-0.368	-2.442	3.6	0.8	5.3
H24	-4.190	1.107	-0.803	0.6	0.5	0.3
H25	-4.193	0.852	-2.607	-0.2	-0.6	0.3
H26	-4.159	-1.377	-0.447	0.7	-0.5	0.4
H27	-4.160	-1.640	-2.250	-0.4	0.7	0.1
H28	0.081	-0.173	-1.454	-2.4	-0.2	-1.0

Bond to hydrogen, length, relaxed length, force on H away from its neighbour:
C1–H15 1.061 1.061 -0.1
C3–H16 1.092 1.092 0.1
C3–H17 1.093 1.093 0.1
C4–H18 1.084 1.084 0.5
C5–H19 1.084 1.084 -0.2
C7–H20 1.080 1.080 -0.1
C8–H21 1.081 1.081 -1.0
C9–H22 1.082 1.082 4.7
C11–H23 1.081 1.081 -2.8
C12–H24 1.079 1.079 0.4
C12–H25 1.080 1.080 -0.4
C13–H26 1.079 1.079 0.4
C13–H27 1.080 1.080 -0.4
C14–H28 1.083 1.083 0.0

## CC(=O)N/C=C\N=[N+]=[N-]

Energy above the relaxed shape: 5.2 kcal/mol

atom	x (Å)	y (Å)	z (Å)	Fx (kcal/mol/Å)	Fy (kcal/mol/Å)	Fz (kcal/mol/Å)
C1	1.861	1.898	0.869	-29.8	24.5	15.8
C2	1.525	0.447	0.826	-13.2	-23.0	-10.0
O3	2.239	-0.404	1.334	-16.6	11.4	-10.9
N4	0.315	0.119	0.149	43.0	21.7	20.2
C5	-0.072	-1.181	0.023	-15.4	-37.8	11.3
C6	-1.249	-1.526	-0.547	35.4	-12.3	7.8
N7	-1.998	-0.495	-1.105	-28.1	1.9	-19.4
N8	-3.019	-0.870	-1.710	-54.1	-2.0	-14.4
N9	-4.045	-1.084	-2.213	59.6	11.1	23.2
H10	2.857	2.075	0.496	5.9	-0.1	0.6
H11	1.770	2.240	1.930	8.6	-7.5	-18.3
H12	1.129	2.515	0.310	11.4	-8.3	2.6
H13	-0.264	0.846	-0.245	3.9	-2.5	1.5
H14	0.569	-1.932	0.519	-9.9	16.0	-11.7
H15	-1.547	-2.564	-0.664	-0.7	6.9	1.7

Bond to hydrogen, length, relaxed length, force on H away from its neighbour:
C1–H10 1.078 1.086 5.2
C1–H11 1.118 1.089 -20.4
C1–H12 1.109 1.088 -13.5
N4–H13 1.009 1.006 -4.6
C5–H14 1.105 1.077 -21.9
C6–H15 1.086 1.079 -6.6